Computed acidities (gas phase, 298.15 K, ±2 kJ/mol):

CC(C)(C)c1ccc(CO)s1

ion formed: atom | deprotonation enthalpy (kJ/mol)
CC(C)(C)c1ccc(C[O-])s1: O | 1544.2

O=C(O)COc1cccc(CO)c1

O=C([O-])COc1cccc(CO)c1: O | 1391.5
O=C(O)[CH-]Oc1cccc(CO)c1: C | 1498.3
O=C(O)COc1cccc(C[O-])c1: O | 1509.9

Cc1cc(S(N)(=O)=O)nc(O)c1OC(F)(F)F

Cc1cc(S(N)(=O)=O)nc([O-])c1OC(F)(F)F: O | 1340.1
Cc1cc(S([NH-])(=O)=O)nc(O)c1OC(F)(F)F: N | 1399.7

CC(=O)NCOc1cc(Cl)ccc1SCc1nnno1

CC(=O)[N-]COc1cc(Cl)ccc1SCc1nnno1: N | 1415.9
[CH2-]C(=O)NCOc1cc(Cl)ccc1SCc1nnno1: C | 1485.3

C#CCCN(C=O)CC(F)F

[C-]#CCCN(C=O)CC(F)F: C | 1534.6

CS(=O)(=O)c1cocc1N

CS(=O)(=O)c1cocc1[NH-]: N | 1503.0
[CH2-]S(=O)(=O)c1cocc1N: C | 1516.9

CSc1c[nH]c(F)n1

CSc1c[n-]c(F)n1: N | 1394.3